Computed conformers (isolated molecules, atoms numbered as in the SMILES, hydrogens last, ±0.1 kcal/mol):

**C#CCc1cccc(/C=C/S(C)(=O)=O)c1**

conformer	shape	relative energy (kcal/mol)
1	C2-C3-C4-C5 -15°; C7-C8-C9-C10 -173°; C9-C10-S11-C12 -113°	0.00
2	C2-C3-C4-C5 -95°; C7-C8-C9-C10 -175°; C9-C10-S11-C12 113°	0.37
3	C2-C3-C4-C5 68°; C7-C8-C9-C10 8°; C9-C10-S11-C12 -112°	0.42
4	C2-C3-C4-C5 -82°; C7-C8-C9-C10 -14°; C9-C10-S11-C12 111°	0.53

**C#CCc1cccc(/C=C\S(C)(=O)=O)c1**

conformer	shape	relative energy (kcal/mol)
1	C2-C3-C4-C5 -28°; C7-C8-C9-C10 143°; C9-C10-S11-C12 -51°	0.00
2	C2-C3-C4-C5 6°; C7-C8-C9-C10 144°; C9-C10-S11-C12 -51°	0.05
3	C2-C3-C4-C5 -86°; C7-C8-C9-C10 148°; C9-C10-S11-C12 -51°	0.37
4	C2-C3-C4-C5 95°; C7-C8-C9-C10 -40°; C9-C10-S11-C12 -50°	0.88

**O/N=C/c1nccnn1**

conformer	shape	relative energy (kcal/mol)
1	H10-O1-N2-C3 180°; N2-C3-C4-N5 0°	0.00
2	H10-O1-N2-C3 180°; N2-C3-C4-N5 180°	1.01

**NN[C@H](Cc1ncsc1B(O)O)c1nnno1**

conformer	shape	relative energy (kcal/mol)
1	H18-N1-N2-C3 -90°; N1-N2-C3-C4 49°; N2-C3-C4-C5 59°; C3-C4-C5-N6 -84°; S8-C9-B10-O11 174°	0.00
2	H18-N1-N2-C3 -81°; N1-N2-C3-C4 58°; N2-C3-C4-C5 51°; C3-C4-C5-N6 -95°; S8-C9-B10-O11 -5°	0.11
3	H18-N1-N2-C3 30°; N1-N2-C3-C4 -168°; N2-C3-C4-C5 -180°; C3-C4-C5-N6 -65°; S8-C9-B10-O11 7°	0.85
4	H18-N1-N2-C3 83°; N1-N2-C3-C4 -177°; N2-C3-C4-C5 180°; C3-C4-C5-N6 -16°; S8-C9-B10-O11 2°	1.12
5	H18-N1-N2-C3 -150°; N1-N2-C3-C4 65°; N2-C3-C4-C5 174°; C3-C4-C5-N6 -61°; S8-C9-B10-O11 -172°	1.39

**C[Si](C)(C)C/N=C/CO**

conformer	shape	relative energy (kcal/mol)
1	C1-Si2-C5-N6 -58°; Si2-C5-N6-C7 109°; N6-C7-C8-O9 1°; C7-C8-O9-H24 -1°; hydrogen bond O9-H···N6 2.03 Å	0.00
2	C1-Si2-C5-N6 -62°; Si2-C5-N6-C7 -109°; N6-C7-C8-O9 122°; C7-C8-O9-H24 -65°	3.17
3	C1-Si2-C5-N6 179°; Si2-C5-N6-C7 107°; N6-C7-C8-O9 125°; C7-C8-O9-H24 74°	4.47

**C[Si](C)(C)C/N=C\CO**

conformer	shape	relative energy (kcal/mol)
1	C1-Si2-C5-N6 178°; Si2-C5-N6-C7 104°; N6-C7-C8-O9 172°; C7-C8-O9-H24 -65°	0.00
2	C1-Si2-C5-N6 58°; Si2-C5-N6-C7 105°; N6-C7-C8-O9 -177°; C7-C8-O9-H24 66°	0.09
3	C1-Si2-C5-N6 -61°; Si2-C5-N6-C7 -98°; N6-C7-C8-O9 133°; C7-C8-O9-H24 -67°	0.31
4	C1-Si2-C5-N6 178°; Si2-C5-N6-C7 -114°; N6-C7-C8-O9 62°; C7-C8-O9-H24 51°	0.68